Computed isomers (gas phase, 298.15 K)

**C9H11F2N7OS (±0.9 kcal/mol)**

isomer: enthalpy above the lowest of these (kcal/mol)
- CNC(F)(F)CNc1cncn1C(=O)c1nc(S)n[nH]1: 0.0
- CN[C@@H](c1c(C)sc(N)c1/N=N/c1nnon1)C(F)F: 84.5

**C5H7NO5S (±0.2 kcal/mol)**

- CS(=O)(=O)/C=N/OC(=O)CC=O: 0.0
- CS(=O)(=O)/C=N\OC(=O)CC=O: 1.6

**C11H8N6OS (±0.3 kcal/mol)**

- NC(=O)c1c(/N=N/c2ncn[nH]2)ccc2sccc12: 0.0
- NC(=O)c1c(/N=N\c2ncn[nH]2)ccc2sccc12: 9.1

**C11H25N3O (±0.2 kcal/mol)**

- CN[C@@H]1NC[C@@H](C[C@H](C)O)[C@@]1(C)N(C)C: 0.0
- CN[C@@H]1NC[C@@H](C[C@@H](C)O)[C@]1(C)N(C)C: 0.3
- CN[C@@H]1NC[C@@H](C[C@H](C)O)[C@]1(C)N(C)C: 2.8
- CN[C@@H]1NC[C@@H](C[C@@H](C)O)[C@@]1(C)N(C)C: 3.7

**C6H8Br2O (±0.19 kcal/mol)**

- O=C1CC[C@@H](Br)C[C@@H]1Br: 0.0
- O=C1CC[C@@H](Br)C[C@H]1Br: 1.9

**C4H7ClO3S (±0.19 kcal/mol)**

- CS(=O)(=O)/C=C/OCCl: 0.0
- CS(=O)(=O)/C=C\OCCl: 3.9

**C11H10N2O (±0.2 kcal/mol)**

- CC(=O)[C@@H]1N[C@H]1c1ccc(C#N)cc1: 0.0
- CC(=O)[C@@H]1N[C@@H]1c1ccc(C#N)cc1: 3.5

**C9H15N3OS (±0.6 kcal/mol)**

- CN(C)CNC(=O)[C@@H](N)c1cccs1: 0.0
- c1n[nH]c(CS[C@@H]2CCCCOC2)n1: 11.0
- CCOC[C@@](C)(S)c1nncnc1C: 30.1